Conformers, computed (isolated molecules, atoms numbered as in the SMILES, hydrogens last, ±0.4 kJ/mol)

**N#CCNC(=O)CC(N)=O**

conformer: shape | relative energy (kJ/mol)
1: C2-C3-N4-C5 -88°; C3-N4-C5-O6 -7°; N4-C5-C7-C8 -38°; C5-C7-C8-N9 -132°; C7-C8-N9-H16 179°; hydrogen bond N4-H···O10 1.94 Å | 0.00
2: C2-C3-N4-C5 -104°; C3-N4-C5-O6 0°; N4-C5-C7-C8 36°; C5-C7-C8-N9 133°; C7-C8-N9-H16 -2°; hydrogen bond N4-H···O10 1.95 Å | 1.04
3: C2-C3-N4-C5 114°; C3-N4-C5-O6 1°; N4-C5-C7-C8 -31°; C5-C7-C8-N9 -140°; C7-C8-N9-H16 -176°; hydrogen bond N4-H···O10 1.92 Å | 1.18
4: C2-C3-N4-C5 -108°; C3-N4-C5-O6 -4°; N4-C5-C7-C8 126°; C5-C7-C8-N9 42°; C7-C8-N9-H16 -177°; hydrogen bond N9-H···O6 2.04 Å | 4.78
5: C2-C3-N4-C5 -104°; C3-N4-C5-O6 -3°; N4-C5-C7-C8 -130°; C5-C7-C8-N9 -40°; C7-C8-N9-H16 12°; hydrogen bond N9-H···O6 2.03 Å | 5.62

17
N#CCNC(=O)CC(N)=O conformer 1, 0.00 kJ/mol
N 0.093 -2.061 3.241
C 0.645 -1.181 2.736
C 1.328 -0.040 2.100
N 0.666 0.408 0.902
C 0.978 -0.159 -0.289
O 1.882 -0.958 -0.438
C 0.160 0.323 -1.480
C -1.308 0.572 -1.200
N -2.167 0.037 -2.093
O -1.688 1.241 -0.251
H 1.382 0.775 2.818
H 2.338 -0.348 1.838
H -0.199 0.933 0.949
H 0.315 -0.398 -2.277
H 0.584 1.276 -1.801
H -3.151 0.161 -1.938
H -1.857 -0.579 -2.818

17
N#CCNC(=O)CC(N)=O conformer 2, 1.04 kJ/mol
N 0.308 -0.919 -4.239
C -0.334 -0.737 -3.296
C -1.154 -0.484 -2.099
N -0.363 -0.065 -0.972
C -0.093 -0.926 0.037
O -0.480 -2.079 0.067
C 0.790 -0.375 1.149
C 0.576 1.082 1.499
N 0.477 1.351 2.819
O 0.520 1.961 0.652
H -1.897 0.273 -2.344
H -1.665 -1.405 -1.827
H -0.043 0.889 -0.873
H 0.659 -1.032 2.004
H 1.824 -0.468 0.809
H 0.509 0.629 3.511
H 0.364 2.307 3.104

17
N#CCNC(=O)CC(N)=O conformer 3, 1.18 kJ/mol
N -3.599 -1.426 -1.938
C -2.999 -0.553 -1.476
C -2.242 0.551 -0.866
N -0.998 0.100 -0.299
C 0.183 0.513 -0.813
O 0.286 1.283 -1.751
C 1.428 -0.092 -0.180
C 1.348 -0.449 1.290
N 2.456 -0.164 2.009
O 0.373 -0.985 1.792
H -2.005 1.286 -1.633
H -2.869 1.023 -0.111
H -0.969 -0.508 0.510
H 1.630 -1.021 -0.717
H 2.247 0.591 -0.391
H 2.478 -0.430 2.976
H 3.254 0.279 1.599

17
N#CCNC(=O)CC(N)=O conformer 4, 4.78 kJ/mol
N 2.613 -2.976 1.952
C 2.332 -1.887 1.688
C 1.948 -0.502 1.379
N 0.541 -0.386 1.079
C 0.112 -0.154 -0.190
O 0.888 0.037 -1.112
C -1.388 -0.149 -0.367
C -1.952 1.108 -1.027
N -1.246 1.574 -2.079
O -2.995 1.591 -0.634
H 2.216 0.132 2.222
H 2.493 -0.166 0.500
H -0.133 -0.586 1.796
H -1.917 -0.274 0.573
H -1.630 -0.995 -1.012
H -1.558 2.424 -2.510
H -0.325 1.209 -2.258

**N#CCNC(=O)CC1CC1**

1: C2-C3-N4-C5 -103°; C3-N4-C5-O6 -7°; N4-C5-C7-C8 15°; C5-C7-C8-C9 -152° | 0.00
2: C2-C3-N4-C5 -121°; C3-N4-C5-O6 -4°; N4-C5-C7-C8 -25°; C5-C7-C8-C9 86° | 0.33
3: C2-C3-N4-C5 172°; C3-N4-C5-O6 -1°; N4-C5-C7-C8 -22°; C5-C7-C8-C9 84° | 1.47
4: C2-C3-N4-C5 -117°; C3-N4-C5-O6 -4°; N4-C5-C7-C8 -125°; C5-C7-C8-C9 86° | 5.08
5: C2-C3-N4-C5 169°; C3-N4-C5-O6 -5°; N4-C5-C7-C8 -106°; C5-C7-C8-C9 87° | 6.40

**N#CCNC(=O)CCl**

1: C2-C3-N4-C5 -108°; C3-N4-C5-O6 -3°; N4-C5-C7-Cl8 1° | 0.00
2: C2-C3-N4-C5 122°; C3-N4-C5-O6 2°; N4-C5-C7-Cl8 4° | 0.28
3: C2-C3-N4-C5 -74°; C3-N4-C5-O6 169°; N4-C5-C7-Cl8 -68° | 21.54

13
N#CCNC(=O)CCl conformer 1, 0.00 kJ/mol
N 1.820 3.013 0.199
C 1.028 2.261 0.577
C 0.046 1.286 1.072
N 0.212 -0.010 0.463
C -0.683 -0.457 -0.448
O -1.687 0.149 -0.769
C -0.416 -1.802 -1.095
Cl 1.057 -2.643 -0.555
H 0.138 1.218 2.155
H -0.956 1.632 0.826
H 1.043 -0.550 0.632
H -1.264 -2.448 -0.890
H -0.337 -1.647 -2.166

13
N#CCNC(=O)CCl conformer 2, 0.28 kJ/mol
N 3.245 -1.257 0.896
C 2.090 -1.275 0.864
C 0.622 -1.279 0.859
N 0.089 -0.005 0.443
C -0.734 0.078 -0.627
O -1.106 -0.880 -1.276
C -1.235 1.455 -1.020
Cl -0.579 2.815 -0.078
H 0.272 -1.550 1.854
H 0.260 -2.024 0.151
H 0.372 0.842 0.906
H -2.314 1.464 -0.910
H -0.981 1.616 -2.063

13
N#CCNC(=O)CCl conformer 3, 21.54 kJ/mol
N 1.058 -1.453 2.393
C 0.355 -1.373 1.480
C -0.529 -1.230 0.308
N 0.144 -0.699 -0.852
C 0.529 0.601 -1.026
O 1.262 0.932 -1.933
C -0.005 1.622 -0.040
Cl -1.766 1.837 -0.228
H -0.938 -2.206 0.059
H -1.367 -0.592 0.582
H 0.603 -1.345 -1.472
H 0.187 1.338 0.992
H 0.468 2.569 -0.265